Acidities (calculated, gas phase, 298.15 K, ±0.5 kcal/mol):

**CC(C)C(CO)CF**

ion formed       atom  deprotonation enthalpy (kcal/mol)
CC(C)C(C[O-])CF  O     368.7

**O=[N+]([O-])CNc1ccccc1**

ion formed                  atom  deprotonation enthalpy (kcal/mol)
O=[N+]([O-])[CH-]Nc1ccccc1  C     348.0
O=[N+]([O-])C[N-]c1ccccc1   N     349.4